Reaction thermochemistry, computed (gas phase, 298.15 K, machine-learned potential, ±0.02 eV)

reaction,type,reaction enthalpy (eV)
CC(C)NC(=O)NS + ClCl (chlorine) → CC(C)(Cl)NC(=O)NS + Cl (hydrogen chloride),chlorination of a saturated carbon,-1.333
CC(C)NC(=O)NS + C (methane) → CC (ethane) + CCNC(=O)NS,exchange of groups with methane,0.243
CC(C)NC(=O)NS + O (water) → CC(C)NC(=O)O + NS,hydrolysis of the C(=O)-N bond,0.112
CC(C)NC(=O)NS + ClCl (chlorine) → CC(CCl)NC(=O)NS + Cl (hydrogen chloride),chlorination of a saturated carbon,-1.267
CC(C)NC(=O)NS + O (water) → CC(C)N + O=C(O)NS,hydrolysis of the C(=O)-N bond,0.359